## Molecules in contact (calculated, gas phase, best geometry found, against the relaxed molecules far apart, ±0.1 kcal/mol)

pair	binding energy (kcal/mol)
CCC(=O)C=O with NC=O (formamide)	7.5
OCP with C#N (hydrogen cyanide)	5.3
C[SiH2]F with CBr (bromomethane)	3.0
NC(=O)CO with c1ccncc1 (pyridine)	9.9
OC[C@@H]1C[N@@]1[SiH3] with C#N (hydrogen cyanide)	3.2
CC#N (acetonitrile) with S=C=S (carbon disulfide)	2.0